## Deprotonation enthalpies (calculated, gas phase, 298.15 K, from a machine-learned potential, ±0.5 kcal/mol)

### CC(=O)CC1COC1=O

| ion formed | atom | deprotonation enthalpy (kcal/mol) |
| --- | --- | --- |
| CC(=O)[CH-]C1COC1=O | C | 352.3 |
| [CH2-]C(=O)CC1COC1=O | C | 355.3 |
| CC(=O)C[C-]1COC1=O | C | 360.7 |

### CC(=O)NC(N)C(=O)O

| ion formed | atom | deprotonation enthalpy (kcal/mol) |
| --- | --- | --- |
| CC(=O)NC(N)C(=O)[O-] | O | 335.1 |
| CC(=O)[N-]C(N)C(=O)O | N | 337.5 |
| CC(=O)N[C-](N)C(=O)O | C | 361.3 |

### CC(=O)CC(N)O

| ion formed | atom | deprotonation enthalpy (kcal/mol) |
| --- | --- | --- |
| [CH2-]C(=O)CC(N)O | C | 354.4 |
| CC(=O)[CH-]C(N)O | C | 355.0 |
| CC(=O)CC(N)[O-] | O | 363.4 |
| CC(=O)CC([NH-])O | N | 377.6 |

### Nc1ccnc(F)c1

| ion formed | atom | deprotonation enthalpy (kcal/mol) |
| --- | --- | --- |
| [NH-]c1ccnc(F)c1 | N | 352.1 |

### NNc1ncn[nH]1

| ion formed | atom | deprotonation enthalpy (kcal/mol) |
| --- | --- | --- |
| NNc1ncn[n-]1 | N | 342.5 |
| N[N-]c1ncn[nH]1 | N | 354.2 |
| [NH-]Nc1ncn[nH]1 | N | 368.9 |

### CN(CF)C(=O)CCO

| ion formed | atom | deprotonation enthalpy (kcal/mol) |
| --- | --- | --- |
| CN(CF)C(=O)[CH-]CO | C | 360.8 |
| CN(CF)C(=O)CC[O-] | O | 363.2 |

### CS(=O)CC(=O)C=[N+]=[N-]

| ion formed | atom | deprotonation enthalpy (kcal/mol) |
| --- | --- | --- |
| CS(=O)[CH-]C(=O)C=[N+]=[N-] | C | 344.0 |
| [CH2-]S(=O)CC(=O)C=[N+]=[N-] | C | 364.0 |

### N#CC1CCCCC1=O

| ion formed | atom | deprotonation enthalpy (kcal/mol) |
| --- | --- | --- |
| N#C[C-]1CCCCC1=O | C | 341.2 |
| N#CC1CCC[CH-]C1=O | C | 355.9 |

### CBc1ccc(N)cc1

| ion formed | atom | deprotonation enthalpy (kcal/mol) |
| --- | --- | --- |
| CBc1ccc([NH-])cc1 | N | 351.8 |